Calculated heats of reaction (isolated molecules, 298.15 K, machine-learned potential, ±0.03 eV)

reaction	heat of reaction (eV)	Gibbs energy of reaction (eV)
C=CC1(C)CCCN1 + water (O) -> CC1(CCO)CCCN1	-0.514	-0.002
C=CC1(C)CCCN1 + methane (C) -> ethylene (C=C) + CC1(C)CCCN1	0.203	0.165
C=CC1(C)CCCN1 + bromine (BrBr) -> CC1(C(Br)CBr)CCCN1	-1.261	-0.756
C=CC1(C)CCCN1 + hydrogen bromide (Br) -> CC(Br)C1(C)CCCN1	-0.862	-0.386
C=CC1(C)CCCSC1 + hydrogen bromide (Br) -> CC(Br)C1(C)CCCSC1	-0.830	-0.351
C=CC1(C)CCCSC1 + chlorine (ClCl) -> C=CC1(C)CCCSC1Cl + hydrogen chloride (Cl)	-1.231	-1.195
C=CC1(C)CCCSC1 + methane (C) -> ethylene (C=C) + CC1(C)CCCSC1	0.169	0.127
C=CC1(C)CCCSC1 + hydrogen peroxide (OO) -> C=CC1(C)CCCS(=O)C1 + water (O)	-2.234	-2.168
C=CC1(CO)CC1 + hydrogen chloride (Cl) -> OCC1(CCCl)CC1	-0.672	-0.185
C=CC1(CO)CC1 + water (O) -> CC(O)C1(CO)CC1	-0.582	-0.073
C=CC1(CO)CC1 + 1,3-butadiene (C=CC=C) -> OCC1(C2CC=CCC2)CC1	-1.688	-1.035
C=CC1(CO)CC1 + chlorine (ClCl) -> C=CC1(C(O)Cl)CC1 + hydrogen chloride (Cl)	-1.515	-1.477